# Molecules in contact, computed (isolated molecules, best geometry found, against the relaxed molecules far apart, ±0.1 kcal/mol)

pair	energy gained on contact (kcal/mol)
C#CCC1CC1 with CCO	4.5
ClCC1=CCC1 with ClC(Cl)Cl	5.4
NC/C(F)=N/O with N#Cc1ccccc1	7.4
O=COCCl with S	3.1
CC[C@@H](F)OC with c1cc[nH]c1	6.1
C#N with Fc1ccccc1	3.6